## Computed bond lengths and angles (isolated molecules, atoms numbered as in the SMILES, hydrogens last)

### CO[C@@H]1CC[C@@H](CO)[C@@H](O)N1C(=O)Nc1ccsc1

| bond | length (Å) |
| --- | --- |
| C1-O2 | 1.418 |
| O2-C3 | 1.427 |
| C3-C4 | 1.520 |
| C4-C5 | 1.515 |
| C5-C6 | 1.518 |
| C6-C7 | 1.527 |
| C7-O8 | 1.412 |
| C6-C9 | 1.516 |
| C9-O10 | 1.422 |
| C9-N11 | 1.467 |
| N11-C12 | 1.408 |
| C12=O13 | 1.226 |
| C12-N14 | 1.354 |
| N14-C15 | 1.398 |
| C15:C16 | 1.427 |
| C16:C17 | 1.363 |
| C17:S18 | 1.707 |
| S18:C19 | 1.713 |
| N11-C3 | 1.464 |
| C19:C15 | 1.369 |

| angle | value (degrees) |
| --- | --- |
| C1-O2-C3 | 112.6 |
| O2-C3-C4 | 107.7 |
| O2-C3-N11 | 108.2 |
| C4-C3-N11 | 112.2 |
| C3-C4-C5 | 113.7 |
| C4-C5-C6 | 107.8 |
| C5-C6-C7 | 113.2 |
| C5-C6-C9 | 110.0 |
| C7-C6-C9 | 111.1 |
| C6-C7-O8 | 113.9 |
| C6-C9-O10 | 108.0 |
| C6-C9-N11 | 113.2 |
| O10-C9-N11 | 111.3 |
| C9-N11-C12 | 110.0 |

### CO[C@@H]1CC[C@H](CO)[C@@H](O)N1C(=O)Nc1ccsc1

| bond | length (Å) |
| --- | --- |
| C1-O2 | 1.417 |
| O2-C3 | 1.415 |
| C3-C4 | 1.510 |
| C4-C5 | 1.517 |
| C5-C6 | 1.522 |
| C6-C7 | 1.527 |
| C7-O8 | 1.414 |
| C6-C9 | 1.532 |
| C9-O10 | 1.425 |
| C9-N11 | 1.465 |
| N11-C12 | 1.414 |
| C12=O13 | 1.218 |
| C12-N14 | 1.363 |
| N14-C15 | 1.401 |
| C15:C16 | 1.427 |
| C16:C17 | 1.363 |
| C17:S18 | 1.707 |
| S18:C19 | 1.713 |
| N11-C3 | 1.468 |
| C19:C15 | 1.370 |

| angle | value (degrees) |
| --- | --- |
| C1-O2-C3 | 114.7 |
| O2-C3-C4 | 105.9 |
| O2-C3-N11 | 111.7 |
| C4-C3-N11 | 111.0 |
| C3-C4-C5 | 109.5 |
| C4-C5-C6 | 110.0 |
| C5-C6-C7 | 110.0 |
| C5-C6-C9 | 113.5 |
| C7-C6-C9 | 110.7 |
| C6-C7-O8 | 114.9 |
| C6-C9-O10 | 108.0 |
| C6-C9-N11 | 112.0 |
| O10-C9-N11 | 110.9 |
| C9-N11-C12 | 123.2 |

### CO[C@@H]1CC[C@H](CO)[C@H](O)N1C(=O)Nc1ccsc1

| bond | length (Å) |
| --- | --- |
| C1-O2 | 1.415 |
| O2-C3 | 1.411 |
| C3-C4 | 1.513 |
| C4-C5 | 1.521 |
| C5-C6 | 1.523 |
| C6-C7 | 1.518 |
| C7-O8 | 1.431 |
| C6-C9 | 1.531 |
| C9-O10 | 1.424 |
| C9-N11 | 1.442 |
| N11-C12 | 1.395 |
| C12=O13 | 1.217 |
| C12-N14 | 1.373 |
| N14-C15 | 1.400 |
| C15:C16 | 1.427 |
| C16:C17 | 1.363 |
| C17:S18 | 1.707 |
| S18:C19 | 1.714 |
| N11-C3 | 1.458 |
| C19:C15 | 1.369 |

| angle | value (degrees) |
| --- | --- |
| C1-O2-C3 | 113.9 |
| O2-C3-C4 | 105.8 |
| O2-C3-N11 | 113.0 |
| C4-C3-N11 | 110.8 |
| C3-C4-C5 | 110.0 |
| C4-C5-C6 | 109.0 |
| C5-C6-C7 | 112.8 |
| C5-C6-C9 | 113.0 |
| C7-C6-C9 | 111.7 |
| C6-C7-O8 | 108.8 |
| C6-C9-O10 | 114.3 |
| C6-C9-N11 | 111.2 |
| O10-C9-N11 | 110.5 |
| C9-N11-C12 | 119.7 |

### C#C[C@@H]1CNCCC[C@@H]1CC/C=N/O

| bond | length (Å) |
| --- | --- |
| C1#C2 | 1.207 |
| C2-C3 | 1.465 |
| C3-C4 | 1.542 |
| C4-N5 | 1.456 |
| N5-C6 | 1.460 |
| C6-C7 | 1.521 |
| C7-C8 | 1.528 |
| C8-C9 | 1.534 |
| C9-C10 | 1.529 |
| C10-C11 | 1.531 |
| C11-C12 | 1.491 |
| C12=N13 | 1.273 |
| N13-O14 | 1.406 |
| C9-C3 | 1.544 |

| angle | value (degrees) |
| --- | --- |
| C1-C2-C3 | 178.3 |
| C2-C3-C4 | 108.1 |
| C2-C3-C9 | 112.4 |
| C4-C3-C9 | 113.3 |
| C3-C4-N5 | 113.1 |
| C4-N5-C6 | 112.7 |
| N5-C6-C7 | 112.8 |
| C6-C7-C8 | 115.1 |
| C7-C8-C9 | 113.0 |
| C8-C9-C10 | 110.8 |
| C8-C9-C3 | 113.2 |
| C10-C9-C3 | 111.8 |
| C9-C10-C11 | 114.4 |
| C10-C11-C12 | 111.8 |

### C#C[C@@H]1CNCCC[C@H]1CC/C=N/O

| bond | length (Å) |
| --- | --- |
| C1#C2 | 1.206 |
| C2-C3 | 1.465 |
| C3-C4 | 1.538 |
| C4-N5 | 1.455 |
| N5-C6 | 1.458 |
| C6-C7 | 1.521 |
| C7-C8 | 1.529 |
| C8-C9 | 1.533 |
| C9-C10 | 1.530 |
| C10-C11 | 1.531 |
| C11-C12 | 1.491 |
| C12=N13 | 1.273 |
| N13-O14 | 1.406 |
| C9-C3 | 1.543 |

| angle | value (degrees) |
| --- | --- |
| C1-C2-C3 | 178.8 |
| C2-C3-C4 | 110.5 |
| C2-C3-C9 | 109.7 |
| C4-C3-C9 | 113.9 |
| C3-C4-N5 | 113.0 |
| C4-N5-C6 | 112.9 |
| N5-C6-C7 | 112.7 |
| C6-C7-C8 | 115.2 |
| C7-C8-C9 | 113.3 |
| C8-C9-C10 | 112.2 |
| C8-C9-C3 | 112.9 |
| C10-C9-C3 | 108.9 |
| C9-C10-C11 | 114.2 |
| C10-C11-C12 | 112.0 |

### C#C[C@@H]1CNCCC[C@H]1CC/C=N\O

| bond | length (Å) |
| --- | --- |
| C1#C2 | 1.207 |
| C2-C3 | 1.466 |
| C3-C4 | 1.538 |
| C4-N5 | 1.454 |
| N5-C6 | 1.457 |
| C6-C7 | 1.527 |
| C7-C8 | 1.529 |
| C8-C9 | 1.531 |
| C9-C10 | 1.531 |
| C10-C11 | 1.534 |
| C11-C12 | 1.495 |
| C12=N13 | 1.276 |
| N13-O14 | 1.410 |
| C9-C3 | 1.541 |

| angle | value (degrees) |
| --- | --- |
| C1-C2-C3 | 177.4 |
| C2-C3-C4 | 108.6 |
| C2-C3-C9 | 110.1 |
| C4-C3-C9 | 115.0 |
| C3-C4-N5 | 111.2 |
| C4-N5-C6 | 115.4 |
| N5-C6-C7 | 111.9 |
| C6-C7-C8 | 114.4 |
| C7-C8-C9 | 113.6 |
| C8-C9-C10 | 110.8 |
| C8-C9-C3 | 113.7 |
| C10-C9-C3 | 109.3 |
| C9-C10-C11 | 114.2 |
| C10-C11-C12 | 111.4 |